Calculated forces (kJ/mol/nm, ±9) and positions (nm), a distorted molecule. Atoms in the order of the SMILES, hydrogens last

# C[Si](C)(C)BCC(N)=O

Energy above the relaxed shape: 24.8 kJ/mol

atom  Fx (kJ/mol/nm)  Fy (kJ/mol/nm)  Fz (kJ/mol/nm)  x (nm)   y (nm)   z (nm)
C1    786             1403            85              0.0369   -0.0192  0.2210
Si2   232             331             300             -0.0498  0.0660   0.0778
C3    363             2138            129             -0.2068  0.1476   0.1407
C4    372             -894            1279            0.0633   0.1998   0.0036
B5    79              169             -164            -0.0930  -0.0653  -0.0686
C6    92              262             143             -0.0082  -0.1966  -0.0904
C7    -328            -89             -2104           0.1262   -0.1465  -0.1406
N8    285             95              -294            0.1370   -0.1383  -0.2786
O9    862             318             1340            0.2168   -0.1089  -0.0725
H10   -392            -560            386             -0.0238  -0.0954  0.2645
H11   -33             -66             128             0.1293   -0.0631  0.1824
H12   -312            -760            -726            0.0650   0.0558   0.3007
H13   396             -412            713             -0.2589  0.2011   0.0567
H14   -496            -444            349             -0.2751  0.0762   0.1811
H15   -313            -1331           -1306           -0.1846  0.2274   0.2226
H16   -167            152             -78             0.1576   0.1537   -0.0277
H17   -350            571             -924            0.0144   0.2463   -0.0778
H18   -84             -132            -201            0.0857   0.2749   0.0806
H19   -86             -77             -31             -0.1744  -0.0364  -0.1512
H20   18              -182            108             0.0128   -0.2439  0.0049
H21   -39             -133            -84             -0.0516  -0.2669  -0.1604
H22   182             65              128             0.0634   -0.1725  -0.3384
H23   -1068           -424            823             0.2243   -0.1048  -0.3233